Computed electron affinities of radicals (isolated molecules, 298.15 K, ±1.9 kJ/mol)

radical,anion,electron affinity (kJ/mol)
[CH2]C(=O)N(C)CSC,[CH2-]C(=O)N(C)CSC,182